Calculated effects of one substituent (gas phase, 298.15 K, from a machine-learned potential, ±0.6 kcal/mol)

Bond dissociation enthalpy

| substituent | molecule | product | bond dissociation enthalpy (kcal/mol) |
| --- | --- | --- | --- |
| dimethylamino | CN(C)NC(=O)NOC(F)(F)F | CN(C)N[C]=O + [NH]OC(F)(F)F | 77.9 |
| 2-hydroxyethyl | O=C(NCCO)NOC(F)(F)F | O=[C]NCCO + [NH]OC(F)(F)F | 79.9 |
| ethynyl | C#CNC(=O)NOC(F)(F)F | C#CN[C]=O + [NH]OC(F)(F)F | 80.0 |
| carboxymethyl | O=C(O)CNC(=O)NOC(F)(F)F | O=[C]NCC(=O)O + [NH]OC(F)(F)F | 80.3 |
| dihydroxyboryl | O=C(NOC(F)(F)F)NB(O)O | O=[C]NB(O)O + [NH]OC(F)(F)F | 82.0 |

Proton affinity

| substituent | molecule | product | proton affinity (kcal/mol) |
| --- | --- | --- | --- |
| formyl | O=CC(NC(=O)c1ccccc1)[N+](=O)[O-] | O=CC(NC(=[OH+])c1ccccc1)[N+](=O)[O-] | 205.1 |
| hydroxy | O=C(NC(O)[N+](=O)[O-])c1ccccc1 | O=[N+]([O-])C(O)NC(=[OH+])c1ccccc1 | 207.0 |
| isopropyl | CC(C)C(NC(=O)c1ccccc1)[N+](=O)[O-] | CC(C)C(NC(=[OH+])c1ccccc1)[N+](=O)[O-] | 209.7 |
| methoxycarbonyl | COC(=O)C(NC(=O)c1ccccc1)[N+](=O)[O-] | COC(=O)C(NC(=[OH+])c1ccccc1)[N+](=O)[O-] | 210.1 |
| cyclopropyl | O=C(NC(C1CC1)[N+](=O)[O-])c1ccccc1 | O=[N+]([O-])C(NC(=[OH+])c1ccccc1)C1CC1 | 211.9 |

| substituent | molecule | product | proton affinity (kcal/mol) |
| --- | --- | --- | --- |
| mercapto | O=C(CC1CC1)OCS | [OH+]=C(CC1CC1)OCS | 202.6 |
| ethynyl | C#CCOC(=O)CC1CC1 | C#CCOC(=[OH+])CC1CC1 | 203.5 |
| ethyl | CCCOC(=O)CC1CC1 | CCCOC(=[OH+])CC1CC1 | 207.3 |
| isopropyl | CC(C)COC(=O)CC1CC1 | CC(C)COC(=[OH+])CC1CC1 | 208.1 |
| tert-butyl | CC(C)(C)COC(=O)CC1CC1 | CC(C)(C)COC(=[OH+])CC1CC1 | 208.4 |